Geometry (calculated, isolated molecules, Å, at the energy minimum)

**CSC[C@H](C#N)CN, C5H10N2S**

18
CSC[C@H](C#N)CN C5H10N2S
C -1.9172 0.8978 -1.9779
N 2.1965 0.0016 1.1820
C -0.2998 -1.3460 1.5791
H 2.2084 -0.6026 1.9939
N -0.4908 -1.8953 2.5791
H -2.0430 1.4119 -2.9276
H -2.8307 1.0012 -1.3958
H -0.5112 -1.1658 -0.4735
C 1.4962 -0.6356 0.0761
C -0.0148 -0.6233 0.3333
H -1.7207 -0.1534 -2.1770
H 1.8085 -1.6668 -0.1149
H 0.0217 1.3707 1.1288
S -0.5394 1.6938 -1.1334
H 3.1565 0.1901 0.9341
H -1.6099 0.7788 0.7942
H 1.6736 -0.0564 -0.8285
C -0.5839 0.7993 0.4282

Rotational constants (GHz): 2.645, 1.017, 0.831

**CC(C)C/C=C/Cl, C6H11Cl**

18
CC(C)C/C=C/Cl C6H11Cl
C 1.5473 -0.8527 -0.2092
H 0.8547 0.8040 0.9386
H -2.8702 0.2676 0.8387
H 0.5594 -0.7695 1.6643
C -0.9618 0.6252 -1.1075
H 1.3902 -1.8871 -0.4930
C -1.8469 0.2834 1.2126
C 2.5942 -0.2014 -0.7021
H -1.1356 -1.2511 -0.0954
H -1.9784 0.6332 -1.4998
C -0.8716 -0.2190 0.1567
C 0.5550 -0.2240 0.7165
Cl 3.7338 -0.9349 -1.7757
H -1.8062 -0.3265 2.1150
H -0.6783 1.6579 -0.8909
H -1.6085 1.3120 1.4908
H -0.2976 0.2538 -1.8865
H 2.8204 0.8292 -0.4730

Rotational constants (GHz): 6.411, 0.765, 0.718

**CC(C)C/C=C\Cl, C6H11Cl**

18
CC(C)C/C=C\Cl C6H11Cl
H 2.2080 -0.8826 -1.4507
C 0.3359 -0.5272 1.4420
C 1.7926 -1.1819 -0.4883
H -0.8698 -0.6625 -1.0176
H 0.1982 0.4430 -1.8724
H 1.4849 0.8094 0.2281
C -2.3530 1.3749 -0.1217
C -1.0689 1.3849 -0.4676
H -0.5773 2.3505 -0.4121
Cl -3.3375 -0.0483 -0.1223
H 1.1426 -0.7320 2.1457
H 1.2284 -2.1042 -0.6377
H -0.2572 -1.4373 1.3349
C -0.2402 0.2201 -0.8959
H 2.6201 -1.4028 0.1853
H -0.3066 0.2392 1.8736
H -2.8908 2.2565 0.1873
C 0.8906 -0.0997 0.0895

Rotational constants (GHz): 4.051, 1.024, 0.974

**CS[C@]1(C(O)O)C[C@H](NB(O)O)C[C@H](NO)[C@]1(O)CNC(C)=O, C11H24BN3O7S**

47
CS[C@]1(C(O)O)C[C@H](NB(O)O)C[C@H](NO)[C@]1(O)CNC(C)=O C11H24BN3O7S
O 2.3651 0.3607 1.5119
O 3.4678 -2.7546 -2.2594
H 1.8450 1.2487 -2.0433
N -2.8372 0.0744 0.7301
H -4.2520 -0.0461 3.5552
C 1.4352 -0.8097 -1.5724
H 0.9613 -1.2505 1.0355
H 0.3724 3.6118 1.7004
H 1.8525 2.3146 1.3113
C -3.3433 0.7179 1.7993
N 1.7355 -1.2511 -2.9188
H -4.7294 -0.9292 2.0862
H 0.5798 -2.6652 -0.9046
S 0.1864 2.9488 -0.6328
H 3.5145 -3.1738 -4.7916
C 0.7349 1.2437 -0.1988
H 1.7109 0.3510 2.2198
C 1.0513 0.6621 -1.5877
H -1.7980 0.2125 -1.0481
O 3.0893 1.6533 -0.1804
H 3.8683 1.7384 0.3744
C 0.3044 -1.6117 -0.9426
H 2.3356 -0.9403 -0.9711
C -1.7437 0.6276 -0.0447
H -0.4710 4.7679 0.6695
N -1.0135 -1.9319 1.1039
H 4.1516 -3.3524 -2.5548
H -1.3244 3.3265 1.2455
C 2.0135 1.4404 0.6766
H -5.3674 0.6920 2.4153
H 1.1451 -0.8780 -3.6422
B 2.7130 -2.1978 -3.2693
O 2.8512 -2.5123 -4.6057
H -1.9130 1.6960 -0.1282
C 0.0408 -1.1242 0.4679
C -0.3654 3.7114 0.9082
O -0.4148 -3.2050 1.4191
C -4.4942 0.0486 2.4994
H -0.5940 -1.5278 -1.5627
H -1.1548 -1.5257 2.0247
H -3.0538 -0.8986 0.6034
O -0.3401 0.7055 1.9382
H -1.0810 1.3060 2.1233
O -2.8964 1.7986 2.1860
H -0.9556 -3.8237 0.9250
H 0.1599 0.7746 -2.2155
C -0.3421 0.3765 0.5442

Rotational constants (GHz): 0.338, 0.167, 0.137

**CS[C@]1(C(O)O)C[C@H](NB(O)O)C[C@@H](NO)[C@]1(O)CNC(C)=O, C11H24BN3O7S**

47
CS[C@]1(C(O)O)C[C@H](NB(O)O)C[C@@H](NO)[C@]1(O)CNC(C)=O C11H24BN3O7S
H -0.8509 1.9334 0.6979
H 0.0473 -4.4134 0.0528
H -1.7193 2.9068 -4.5371
H -0.9728 -3.7472 1.3462
H -2.9625 3.8919 -3.7394
C 0.1821 1.5764 0.6889
C -0.1213 -1.2793 -0.1772
C 1.3217 -1.8434 -0.0448
H -2.1327 0.6931 -0.7158
C -2.0182 2.5346 -2.4111
B 0.6425 0.0463 4.0961
O 1.5131 -2.6270 1.1089
H 1.8700 -1.4585 4.5211
O -2.3347 2.9531 -1.3082
H 0.8148 2.4143 0.9830
H 1.6302 -2.0488 1.8737
H -1.3255 0.9697 -3.5332
H 0.2588 1.9696 -1.4106
H 0.7101 -0.1417 6.0675
O 2.5609 2.3471 -0.9244
N -1.6732 1.2410 -2.6314
H -1.7080 -4.7137 0.0554
C -0.1601 -0.1168 -1.2253
O 1.5855 -2.6630 -1.1533
H -0.5738 1.4994 3.1912
H -2.1462 -0.6257 -1.8915
H 2.1741 0.6474 -1.7808
H 2.0176 -1.0050 -0.0321
C -1.9841 3.4326 -3.6225
C 0.3493 0.4119 1.6452
O 0.3436 0.4168 5.3847
H -0.5279 -1.5456 1.9165
H 0.7221 -1.4235 -2.3921
H -1.5817 -0.3833 1.1364
O 0.4515 -0.4987 -2.4595
H 3.2000 2.3582 -0.2097
H 1.3928 0.0985 1.5925
C -0.9242 -3.9958 0.2903
H -1.2626 4.2263 -3.4414
S -1.2982 -2.5716 -0.7467
C -0.5508 -0.7370 1.1874
H 2.5072 -2.9285 -1.0941
O 1.4704 -1.0240 3.7690
N 0.1010 0.7734 3.0262
C -1.6145 0.2658 -1.5699
C 0.5601 1.1693 -0.7313
N 2.0165 1.0148 -0.8474

Rotational constants (GHz): 0.289, 0.187, 0.151

**C=C(C)[C@H](O)[C@H](O)COC(C)=O, C8H14O4**

26
C=C(C)[C@H](O)[C@H](O)COC(C)=O C8H14O4
H 0.1296 -0.0689 1.2488
H -3.3724 -1.0046 0.4671
C 0.9236 -0.0344 0.5083
H 2.2554 3.7068 0.1123
C 1.7420 3.5166 1.0526
C -1.4812 -2.7939 0.6598
C -2.5334 -0.6865 -0.1474
O 1.4182 -0.1155 -1.8545
O 0.6177 -2.5525 -1.0231
C -1.4526 -1.7284 -0.1402
O 1.6457 1.2083 0.6280
H 1.3578 -2.2838 -1.5764
H -2.8976 -0.5085 -1.1611
H 1.6545 -0.8139 0.7005
C 0.8918 2.2890 0.9258
H -2.3088 -2.9456 1.3389
H -0.7505 -1.4734 -2.1247
H 1.1154 4.3618 1.3117
C 0.3684 -0.1632 -0.8932
C -0.3260 -1.5062 -1.1121
O -0.3025 2.2468 1.0682
H -0.6893 -3.5261 0.6405
H 2.0088 0.6010 -1.6092
H -2.1728 0.2690 0.2396
H 2.4999 3.3597 1.8169
H -0.3414 0.6464 -1.0769

Rotational constants (GHz): 1.500, 0.565, 0.472